# Reaction enthalpies from bond strengths (computed, gas phase, 298.15 K, bond dissociation enthalpies in kcal/mol, machine-learned potential, ±0.4 kcal/mol)

N=C(O)CO + hydrogen sulfide (S) → OCS + N=CO; broken C-C in N=C(O)CO 92.1, S-H in hydrogen sulfide (S) 90.9; formed C-S in OCS 72.8, C-H in N=CO 102.3; ΔH 183.0 - 175.1 = 7.9 kcal/mol